Bond dissociation enthalpies (computed, isolated molecules, 298.15 K, some bonds left out, from a machine-learned potential, ±0.02 eV):

CC(=O)CC=CC(=O)CC(C)=O:

bond: radicals formed | bond dissociation enthalpy (eV)
C-C: acetyl radical (C[C]=O) + [CH2]C=CC(=O)CC(C)=O | 2.870
C-C: [CH2]C(=O)C=CCC(C)=O + acetyl radical (C[C]=O) | 3.381
C-C: CC(=O)CC=C[C]=O + [CH2]C(C)=O | 3.383
C-H: CC(=O)[CH]C=CC(=O)CC(C)=O + hydrogen atom ([H]) | 3.536
C-C: methyl radical ([CH3]) + CC(=O)CC(=O)C=CC[C]=O | 3.740
C-C: CC(=O)CC=CC(=O)C[C]=O + methyl radical ([CH3]) | 3.757
C-H: CC(=O)[CH]C(=O)C=CCC(C)=O + hydrogen atom ([H]) | 4.022
C-C: [CH2]C(C)=O + [CH]=CC(=O)CC(C)=O | 4.158
C-H: [CH2]C(=O)CC(=O)C=CCC(C)=O + hydrogen atom ([H]) | 4.165
C-H: [CH2]C(=O)CC=CC(=O)CC(C)=O + hydrogen atom ([H]) | 4.166
C-C: [CH]=CCC(C)=O + CC(=O)C[C]=O | 4.254
C-H: CC(=O)C[C]=CC(=O)CC(C)=O + hydrogen atom ([H]) | 4.677
C-H: CC(=O)CC=[C]C(=O)CC(C)=O + hydrogen atom ([H]) | 4.851

O=C(O)C1CCCCS1:

C-C: O=[C]O + [CH]1CCCCS1 | 3.610
C-H: O=C(O)C1CCC[CH]S1 + hydrogen atom ([H]) | 4.049
C-H: O=C(O)C1C[CH]CCS1 + hydrogen atom ([H]) | 4.258
C-H: O=C(O)C1[CH]CCCS1 + hydrogen atom ([H]) | 4.269
C-H: O=C(O)C1CC[CH]CS1 + hydrogen atom ([H]) | 4.275
O-H: [O]C(=O)C1CCCCS1 + hydrogen atom ([H]) | 4.632
C-O: O=[C]C1CCCCS1 + hydroxyl radical ([OH]) | 4.644

C[Si](C)(C)OC(=O)CC(=O)O:

C-C: C[Si](C)(C)O[C]=O + [CH2]C(=O)O | 3.714
C-C: [CH2]C(=O)O[Si](C)(C)C + O=[C]O | 3.750
C-H: C[Si](C)(C)OC(=O)[CH]C(=O)O + hydrogen atom ([H]) | 4.000
C-Si: methyl radical ([CH3]) + C[Si](C)OC(=O)CC(=O)O | 4.125
C-H: [CH2][Si](C)(C)OC(=O)CC(=O)O + hydrogen atom ([H]) | 4.393
C-O: C[Si](C)(C)OC(=O)C[C]=O + hydroxyl radical ([OH]) | 4.731
O-H: C[Si](C)(C)OC(=O)CC([O])=O + hydrogen atom ([H]) | 4.785
C-O: C[Si](C)(C)[O] + O=[C]CC(=O)O | 4.843
O-Si: C[Si](C)C + [O]C(=O)CC(=O)O | 5.491

CC(=O)SCc1ccc(F)cc1:

C-S: CC(=O)[S] + [CH2]c1ccc(F)cc1 | 2.857
C-S: acetyl radical (C[C]=O) + Fc1ccc(C[S])cc1 | 3.327
C-C: methyl radical ([CH3]) + O=[C]SCc1ccc(F)cc1 | 3.650
C-H: CC(=O)S[CH]c1ccc(F)cc1 + hydrogen atom ([H]) | 3.708
C-H: [CH2]C(=O)SCc1ccc(F)cc1 + hydrogen atom ([H]) | 4.212
C-C: [CH2]SC(C)=O + Fc1cc[c]cc1 | 4.255
C-H: CC(=O)SCc1[c]cc(F)cc1 + hydrogen atom ([H]) | 4.899
C-H: CC(=O)SCc1c[c]c(F)cc1 + hydrogen atom ([H]) | 4.995
C-F: CC(=O)SCc1cc[c]cc1 + fluorine atom ([F]) | 5.494